Isomers (calculated, isolated molecules, 298.15 K)

C16H17NS (±0.3 kcal/mol)

| isomer | ΔH relative to the lowest isomer listed (kcal/mol) |
| --- | --- |
| Nc1ccc([C@@H]2C=CCC[C@H]2c2cccs2)cc1 | 0.0 |
| Nc1ccc([C@@H]2C=CCC[C@@H]2c2cccs2)cc1 | 0.9 |

C18H29N3OS (±0.3 kcal/mol)

| isomer | ΔH relative to the lowest isomer listed (kcal/mol) |
| --- | --- |
| Cc1cc[nH]c1NC(=O)N[C@@H]1C[C@@]2(C(C)(C)C)CCCCS[C@@H]12 | 0.0 |
| Cc1cc[nH]c1NC(=O)N[C@@H]1C[C@]2(C(C)(C)C)CCCCS[C@H]12 | 4.4 |
| Cc1cc[nH]c1NC(=O)N[C@@H]1C[C@]2(C(C)(C)C)CCCCS[C@@H]12 | 8.9 |
| Cc1cc[nH]c1NC(=O)N[C@@H]1C[C@@]2(C(C)(C)C)CCCCS[C@H]12 | 15.1 |

C9H16N2O (±0.2 kcal/mol)

| isomer | ΔH relative to the lowest isomer listed (kcal/mol) |
| --- | --- |
| CC(=O)N[C@@H]1NC[C@@H]2CCC[C@@H]21 | 0.0 |
| CC(=O)N[C@@H]1NC[C@H]2CCC[C@H]21 | 1.0 |
| CC(=O)N[C@@H]1NC[C@H]2CCC[C@@H]21 | 8.0 |
| CC(=O)N[C@@H]1NC[C@@H]2CCC[C@H]21 | 8.9 |

C11H12O2 (±0.2 kcal/mol)

| isomer | ΔH relative to the lowest isomer listed (kcal/mol) |
| --- | --- |
| O/C=C(\Oc1ccccc1)C1CC1 | 0.0 |
| O/C=C(/Oc1ccccc1)C1CC1 | 2.5 |

C9H9FO (±0.2 kcal/mol)

| isomer | ΔH relative to the lowest isomer listed (kcal/mol) |
| --- | --- |
| F[C@@H]1C[C@H]1/C=C/c1ccco1 | 0.0 |
| F[C@@H]1C[C@@H]1/C=C/c1ccco1 | 0.1 |
| F[C@@H]1C[C@H]1/C=C\c1ccco1 | 0.9 |
| F[C@@H]1C[C@@H]1/C=C\c1ccco1 | 1.2 |

C8H15N3OS (±0.2 kcal/mol)

| isomer | ΔH relative to the lowest isomer listed (kcal/mol) |
| --- | --- |
| NC(=O)[C@@]12CCNC[C@]1(N)SCC2 | 0.0 |
| NC(=O)[C@@]12CCNC[C@@]1(N)SCC2 | 5.2 |

C5H9F3N2O (±0.2 kcal/mol)

| isomer | ΔH relative to the lowest isomer listed (kcal/mol) |
| --- | --- |
| CN(C)[C@@H]1N[C@H]1OC(F)(F)F | 0.0 |
| CN(C)[C@@H]1N[C@@H]1OC(F)(F)F | 2.4 |

C5H10FNO3 (±0.5 kcal/mol)

| isomer | ΔH relative to the lowest isomer listed (kcal/mol) |
| --- | --- |
| CC(=O)NC(O)(O)CCF | 0.0 |
| N[C@@](O)(CCF)CC(=O)O | 4.5 |
| CC(=O)N[C@@H](O)[C@H](O)CF | 10.5 |
| COC(=O)C[C@@](N)(O)CF | 14.4 |
| NCCOC(=O)OCCF | 22.2 |
| O=C(O)[C@@H](CF)NCCO | 22.2 |
| COC[C@@H](NCF)C(=O)O | 25.5 |
| OC[C@@H]1NCO[C@@H](F)[C@H]1O | 30.6 |